# Vibrations, computed (isolated molecules, harmonic)

## CC(=O)SCCc1ccccc1, C10H12OS

Harmonic vibrations (cm^-1): 28, 31, 39, 69, 88, 112, 228, 244, 279, 346, 378, 411, 494, 502, 537, 580, 628, 638, 711, 734, 746, 782, 842, 862, 932, 972, 990, 999, 1006, 1018, 1028, 1048, 1051, 1097, 1153, 1162, 1176, 1199, 1233, 1261, 1306, 1338, 1358, 1366, 1394, 1452, 1476, 1484, 1489, 1494, 1533, 1633, 1655, 1743, 3055, 3055, 3069, 3105, 3132, 3137, 3158, 3169, 3170, 3185, 3195, 3207
Zero-point energy: 122.9 kcal/mol
Entropy at 298.15 K (vibrations below 60 cm^-1 counted as 60): 467.7 J/(mol K)
Rotational constants (GHz): 2.322, 0.351, 0.316

## C(=C/[C@@H]1C[C@@H]2CC[C@H]3CCCO[C@@]32C1)/c1cn[nH]n1, C15H21N3O

Harmonic vibrations (cm^-1): 15, 47, 59, 85, 117, 158, 194, 213, 234, 264, 302, 314, 334, 380, 410, 428, 482, 494, 514, 527, 538, 566, 592, 600, 624, 628, 704, 717, 720, 760, 792, 834, 848, 851, 865, 889, 897, 902, 915, 940, 972, 985, 990, 991, 996, 1015, 1021, 1044, 1057, 1069, 1084, 1106, 1136, 1144, 1153, 1168, 1177, 1190, 1210, 1211, 1216, 1227, 1232, 1245, 1258, 1271, 1283, 1300, 1306, 1306, 1314, 1324, 1331, 1341, 1345, 1362, 1373, 1382, 1402, 1408, 1435, 1468, 1475, 1493, 1497, 1498, 1502, 1504, 1510, 1512, 1533, 1551, 1696, 2972, 2985, 3027, 3034, 3037, 3040, 3050, 3053, 3062, 3068, 3078, 3090, 3101, 3104, 3114, 3121, 3128, 3161, 3186, 3287, 3683
Zero-point energy: 219.8 kcal/mol
Entropy at 298.15 K (vibrations below 60 cm^-1 counted as 60): 517.8 J/(mol K)
Rotational constants (GHz): 0.770, 0.203, 0.194

## C(=C/[C@@H]1C[C@H]2CC[C@H]3CCCO[C@@]32C1)/c1cn[nH]n1, C15H21N3O

Harmonic vibrations (cm^-1): 19, 37, 53, 93, 108, 171, 179, 214, 235, 257, 288, 294, 320, 370, 387, 417, 450, 500, 507, 521, 526, 537, 571, 590, 607, 655, 712, 715, 767, 786, 790, 814, 849, 861, 869, 888, 893, 909, 922, 954, 979, 986, 987, 992, 997, 1024, 1043, 1052, 1061, 1085, 1092, 1108, 1122, 1137, 1147, 1154, 1176, 1198, 1203, 1206, 1219, 1233, 1237, 1246, 1256, 1274, 1284, 1302, 1308, 1314, 1323, 1334, 1342, 1346, 1349, 1358, 1370, 1380, 1384, 1393, 1409, 1428, 1434, 1474, 1485, 1494, 1497, 1501, 1502, 1513, 1516, 1562, 1700, 2984, 2996, 3029, 3032, 3034, 3038, 3047, 3050, 3074, 3079, 3085, 3086, 3092, 3093, 3104, 3105, 3111, 3136, 3173, 3273, 3680
Zero-point energy: 219.4 kcal/mol
Entropy at 298.15 K (vibrations below 60 cm^-1 counted as 60): 519.8 J/(mol K)
Rotational constants (GHz): 0.686, 0.228, 0.215